A distorted molecule: calculated positions (Å), relaxed positions (Å), forces (eV/Å, ±0.009) and work on the way back, half of force times distance (eV); atoms in the order of the SMILES, hydrogens last

# N#Cc1cccc(CO)c1

atom x y z x0 y0 z0 Fx Fy Fz work
N1 -2.39 -3.32 -0.57 -2.39 -3.32 -0.57 0.02 0.01 0.01 0.00
C2 -1.64 -2.50 -0.25 -1.64 -2.50 -0.25 -0.02 -0.01 -0.01 0.00
C3 -0.71 -1.48 0.15 -0.71 -1.48 0.15 0.00 -0.05 0.02 0.00
C4 0.23 -1.75 1.14 0.23 -1.75 1.14 -0.01 0.01 -0.01 0.00
C5 1.13 -0.76 1.52 1.13 -0.76 1.52 0.00 0.02 0.00 0.00
C6 1.09 0.49 0.90 1.09 0.49 0.90 0.01 -0.01 0.00 0.00
C7 0.14 0.77 -0.08 0.14 0.77 -0.08 -0.01 -0.05 -0.18 0.00
C8 0.08 2.13 -0.72 0.08 2.13 -0.72 -0.60 0.75 2.07 0.00
O9 -0.45 2.20 -1.98 -0.32 2.10 -2.08 4.01 -3.35 -4.55 0.66
C10 -0.76 -0.22 -0.46 -0.76 -0.22 -0.46 0.00 0.01 -0.04 0.00
H11 0.26 -2.73 1.60 0.26 -2.73 1.60 0.00 0.00 0.00 0.00
H12 1.87 -0.96 2.28 1.87 -0.96 2.28 -0.01 0.00 0.00 0.00
H13 1.79 1.25 1.19 1.79 1.25 1.19 0.01 0.01 0.00 0.00
H14 -0.68 2.74 -0.21 -0.68 2.74 -0.21 0.26 0.04 0.91 0.00
H15 1.04 2.64 -0.60 1.04 2.64 -0.60 0.09 0.00 -0.17 0.00
H16 0.34 1.61 -2.57 0.34 1.61 -2.57 -3.76 2.60 1.95 0.00
H17 -1.49 -0.02 -1.23 -1.49 -0.02 -1.23 0.00 0.01 0.00 0.00

Sum of the work: 0.66 eV. Energy above the relaxed shape: 0.79 eV